# Conformers of NCC(=O)[C@H]1C[C@@H](C#Cn2ccnn2)C[C@@H]1COC1NCCN1 (computed, gas phase, atoms numbered as in the SMILES, hydrogens last, ±0.4 kJ/mol)

| conformer | shape | energy above the lowest (kJ/mol) |
| --- | --- | --- |
| 1 | H24-N1-C2-C3 -67°; N1-C2-C3-O4 -5°; C2-C3-C5-C6 149°; C15-C16-C17-O18 -176°; C16-C17-O18-C19 -175° | 0.0 |
| 2 | H24-N1-C2-C3 -58°; N1-C2-C3-O4 -5°; C2-C3-C5-C6 61°; C15-C16-C17-O18 -54°; C16-C17-O18-C19 -161° | 0.5 |
| 3 | H24-N1-C2-C3 41°; N1-C2-C3-O4 -20°; C2-C3-C5-C6 125°; C15-C16-C17-O18 -169°; C16-C17-O18-C19 -101°; hydrogen bond N23-H···O4 2.28 Å | 4.9 |
| 4 | H24-N1-C2-C3 -131°; N1-C2-C3-O4 6°; C2-C3-C5-C6 112°; C15-C16-C17-O18 -172°; C16-C17-O18-C19 -165°; hydrogen bond N1-H···O4 2.18 Å | 5.2 |
| 5 | H24-N1-C2-C3 -65°; N1-C2-C3-O4 -9°; C2-C3-C5-C6 157°; C15-C16-C17-O18 62°; C16-C17-O18-C19 -137° | 7.4 |